## Vibrations of COC(CF)(CCCO)OC, C7H15FO3, computed (isolated molecules, harmonic)

Frequencies (harmonic, cm-1): 77, 102, 116, 128, 132, 160, 178, 185, 226, 242, 266, 305, 340, 368, 414, 442, 523, 544, 572, 651, 757, 787, 879, 937, 941, 987, 1036, 1076, 1084, 1106, 1119, 1130, 1176, 1183, 1188, 1205, 1217, 1232, 1233, 1292, 1316, 1340, 1390, 1398, 1419, 1424, 1433, 1470, 1479, 1485, 1492, 1506, 1511, 1513, 1518, 1522, 1530, 3035, 3037, 3040, 3051, 3060, 3079, 3084, 3103, 3108, 3112, 3112, 3139, 3148, 3151, 3798
Zero-point energy: 6.159 eV
Entropy at 298.15 K (vibrations below 60 cm^-1 counted as 60): 459.5 J/(mol K)
Rotational constants (GHz): 1.298, 0.885, 0.790